Heats of reaction, computed (gas phase, 298.15 K, ±2 to 5 kJ/mol)

| reaction | type | heat of reaction (kJ/mol) | Gibbs energy of reaction (kJ/mol) | log10 K |
| --- | --- | --- | --- | --- |
| CCc1cccnc1C#N + ClCl = N#Cc1ncccc1CCCl + Cl | chlorination of a saturated carbon | -119.2 | -115.7 | 20.3 |
| CCc1cccnc1C#N + O = CCc1cccnc1C(N)=O | addition of water to the C≡N bond | -90.3 | -40.5 | 7.1 |
| CN(C)CC(=O)NCN + C = CCN(C)C + NCNC=O | exchange of groups with methane | 45.6 | 35.6 | -6.2 |
| CN(C)CC(=O)NCN + O = CN(C)CC(=O)O + NCN | hydrolysis of the C(=O)-N bond | 36.8 | 33.8 | -5.9 |
| CCNCC=O + O = CCNCC(O)O | hydration of the carbonyl group | -43.7 | 5.1 | -0.9 |
| CCNCC=O + C#N = CCNCC(O)C#N | addition of hydrogen cyanide to the carbonyl group | -68.6 | -21.6 | 3.8 |
| N#CC(=C=O)CCF + C = CC(=C=O)C#N + CCF | exchange of groups with methane | 8.3 | -0.8 | 0.1 |
| N#CC(=C=O)CCF + O = NC(=O)C(=C=O)CCF | addition of water to the C≡N bond | -95.5 | -48.5 | 8.5 |
| CC(=O)OC1OC1S(C)=O + ClCl = CC(=O)OC1OC1(Cl)S(C)=O + Cl | chlorination of a saturated carbon | -122.2 | -119.3 | 20.9 |
| CC(=O)OC1OC1S(C)=O + O = CC(=O)O + CS(=O)C1OC1O | hydrolysis of the C(=O)-O bond | -21.6 | -23.7 | 4.1 |
| CNc1csc(F)n1 + ClCl = CNc1nc(F)sc1Cl + Cl | chlorination of the aromatic ring | -98.2 | -98.4 | 17.2 |
| CNc1csc(F)n1 + ClCl = Fc1nc(NCCl)cs1 + Cl | chlorination of a saturated carbon | -131.8 | -129.3 | 22.7 |
| NCc1cc(C=O)cc(C(CCCO)n2cnnc2)n1 + ClCl = NCc1cc(C=O)cc(C(Cl)(CCCO)n2cnnc2)n1 + Cl | chlorination of a saturated carbon | -112.9 | -111.2 | 19.5 |
| NCc1cc(C=O)cc(C(CCCO)n2cnnc2)n1 + ClCl = NCc1cc(C=O)cc(C(CC(Cl)CO)n2cnnc2)n1 + Cl | chlorination of a saturated carbon | -128.5 | -128.3 | 22.5 |
| O=CCCCCCC(=O)O + CN = CNC(=O)CCCCCC=O + O | condensation of the acid with methylamine | -25.7 | -23.8 | 4.2 |
| O=CCCCCCC(=O)O = CCCCCC=O + O=C=O | loss of carbon dioxide | -28.5 | -76.2 | 13.3 |
| O=C(O)CCC=S + ClCl = O=C(O)CC(Cl)C=S + Cl | chlorination of a saturated carbon | -118.9 | -115.3 | 20.2 |
| O=C(O)CCC=S + ClCl = O=C(O)C(Cl)CC=S + Cl | chlorination of a saturated carbon | -99.8 | -96.4 | 16.9 |
| CC(C)c1c[nH]c(C=O)n1 + C#N = CC(C)c1c[nH]c(C(O)C#N)n1 | addition of hydrogen cyanide to the carbonyl group | -34.9 | 10.9 | -1.9 |
| CC(C)c1c[nH]c(C=O)n1 + O = CC(C)c1c[nH]c(C(O)O)n1 | hydration of the carbonyl group | -13.7 | 33.2 | -5.8 |
| Cc1ccc(CC(=O)OC(C)CN(C)C)cc1 + ClCl = Cc1ccc(CC(=O)OC(CCl)CN(C)C)cc1 + Cl | chlorination of a saturated carbon | -114.6 | -112.8 | 19.8 |
| Cc1ccc(CC(=O)OC(C)CN(C)C)cc1 + ClCl = Cc1ccc(CC(=O)OC(C)CN(C)CCl)cc1 + Cl | chlorination of a saturated carbon | -148.9 | -147.2 | 25.8 |
| O=Cc1n[nH]c(O)n1 + [H][H] = OCc1n[nH]c(O)n1 | hydrogenation of the C=O bond | -80.0 | -46.6 | 8.2 |